Reaction energies, calculated (gas phase, 298.15 K, from a machine-learned potential, ±3 kJ/mol)

reaction	reaction enthalpy (kJ/mol)	Gibbs energy of reaction (kJ/mol)
O=[N+]([O-])c1ccnc(Cl)n1 + chlorine, ClCl → O=[N+]([O-])c1cc(Cl)nc(Cl)n1 + hydrogen chloride, Cl	-120	-118
O=[N+]([O-])c1ccnc(Cl)n1 + 3 hydrogen, [H][H] → Nc1ccnc(Cl)n1 + 2 water, O	-523	-509
COc1cncc(N)c1 + chlorine, ClCl → COc1cc(N)cnc1Cl + hydrogen chloride, Cl	-121	-119
COc1cncc(N)c1 + nitric acid, O[N+](=O)[O-] → COc1cncc(N)c1[N+](=O)[O-] + water, O	-105	-98
CC(C)(C)C1CN(Cc2ccccc2)CCO1 + chlorine, ClCl → CC(C)(C)C1CN(Cc2cccc(Cl)c2)CCO1 + hydrogen chloride, Cl	-125	-121
CC(C)(C)C1CN(Cc2ccccc2)CCO1 + nitric acid, O[N+](=O)[O-] → CC(C)(C)C1CN(Cc2ccc([N+](=O)[O-])cc2)CCO1 + water, O	-130	-123
CC(=O)Oc1ccc2cccc(S)c2c1 + chlorine, ClCl → O=C(CCl)Oc1ccc2cccc(S)c2c1 + hydrogen chloride, Cl	-94	-89
CC(=O)Oc1ccc2cccc(S)c2c1 + nitric acid, O[N+](=O)[O-] → CC(=O)Oc1ccc2cccc(S)c2c1[N+](=O)[O-] + water, O	-83	-74
CC(=O)Oc1ccc2nc(C3CC3)[nH]c2c1 + nitric acid, O[N+](=O)[O-] → CC(=O)Oc1cc2[nH]c(C3CC3)nc2cc1[N+](=O)[O-] + water, O	-115	-106
CC(=O)Oc1ccc2nc(C3CC3)[nH]c2c1 + nitric acid, O[N+](=O)[O-] → CC(=O)Oc1ccc2nc(C3CC3)[nH]c2c1[N+](=O)[O-] + water, O	-126	-116
CC(C)CNC(=O)C(N)N(C)C + water, O → CC(C)CN + CN(C)C(N)C(=O)O	49	42
CC(C)CNC(=O)C(N)N(C)C + methane, C → CC(C)CNC=O + CC(N)N(C)C	48	36
2-trimethylsilylfuran, C[Si](C)(C)c1ccco1 + chlorine, ClCl → C[Si](C)(C)c1cc(Cl)co1 + hydrogen chloride, Cl	-110	-108
2-trimethylsilylfuran, C[Si](C)(C)c1ccco1 + nitric acid, O[N+](=O)[O-] → C[Si](C)(C)c1ccc([N+](=O)[O-])o1 + water, O	-110	-104
CC(C)c1cocc1CN + chlorine, ClCl → CC(C)c1coc(Cl)c1CN + hydrogen chloride, Cl	-117	-115
CC(C)c1cocc1CN + methane, C → ethane, CC + CCc1cocc1CN	16	11